## Geometry, calculated (isolated molecules, Å, at the energy minimum)

31
C12H18S
H -3.141 0.684 -1.187
C -2.698 -3.903 -1.415
C 0.139 -0.180 0.158
H 1.495 1.538 -1.880
H 3.158 2.082 -1.665
H 1.738 2.456 1.773
H -2.828 1.505 1.137
H 3.661 0.833 1.784
H -0.374 -1.056 0.536
H -3.036 -4.048 -2.440
C 3.708 0.924 0.698
H 0.785 2.719 0.311
C 2.446 1.295 -1.408
C 1.785 2.503 0.685
C 1.412 0.040 0.508
H 4.131 0.001 0.298
H -3.386 -4.425 -0.753
C 2.321 1.186 0.113
C -2.590 -1.302 -0.841
H 2.803 0.357 -1.834
S -0.836 0.789 -0.927
C -2.640 -2.482 -1.090
H 1.844 -0.704 1.169
C -2.495 0.114 -0.515
H -1.715 -4.359 -1.314
H 4.385 1.742 0.454
C -3.140 -0.447 1.848
H 2.444 3.327 0.405
H -3.369 -0.132 2.856
C -2.850 0.447 0.907
H -3.158 -1.505 1.628
SMILES: C=C[C@H](C#CC)S/C=C\C(C)(C)C

26
C8H12O5S
S -0.602 2.394 -1.275
O -0.910 -0.601 -0.605
C 0.484 1.268 -0.420
H 1.177 0.853 -1.149
H 1.030 1.912 0.269
H -0.860 -2.479 0.287
C 0.815 -0.679 1.071
H -1.778 2.259 -3.245
O 0.186 3.527 -1.657
H 3.301 -2.603 0.642
H 2.684 -2.211 3.273
O 1.702 -1.342 0.279
H -1.617 0.646 -2.468
H -1.578 1.353 0.961
C 2.196 -1.798 2.409
H -2.254 -1.462 0.725
H 0.514 -0.511 3.207
O -1.050 0.643 1.360
C 1.068 -0.915 2.380
O -1.766 2.592 -0.444
H -0.233 1.372 -3.354
C -0.214 0.151 0.365
H -2.141 -2.168 -0.905
C -1.110 1.564 -2.742
C -1.578 -1.744 -0.080
C 2.534 -2.020 1.116
SMILES: CO[C@](O)(CS(C)(=O)=O)c1ccco1

16
C4H7NO4
O -0.462 1.882 -0.974
H -1.254 -2.038 -0.704
O 0.422 -0.821 -0.606
C 0.974 1.914 -0.802
H -0.213 -1.940 -2.147
O 0.053 -1.879 1.680
H -0.016 -2.137 2.606
C 0.088 1.377 0.221
N -0.065 -0.025 0.418
H 1.513 1.225 -1.435
C -0.672 -1.374 -1.342
H -1.295 -0.577 -1.741
H -0.132 1.917 1.130
C -0.083 -0.543 1.687
O -0.252 0.118 2.684
H 1.393 2.903 -0.675
SMILES: CON(C(=O)O)[C@H]1CO1

42
C12H24FN3OS
H 0.038 2.513 -3.092
H -0.320 0.102 -2.559
C -0.900 3.664 0.002
H -0.141 3.655 0.784
C 1.049 -2.230 1.036
H -1.964 -0.595 -0.307
H 1.937 -2.155 1.667
H 1.320 -2.875 0.198
C -0.456 4.528 -1.165
C 0.399 0.155 -1.733
C -1.330 -1.324 -0.831
C -1.583 -2.690 -0.202
H -1.826 4.039 0.434
C 0.715 -0.851 0.477
H -2.099 -3.468 1.744
H 1.815 -2.269 3.940
H -0.924 -3.436 -0.651
H 1.648 -0.310 0.332
H -1.837 -1.737 1.700
H -0.904 -2.603 3.687
H 1.743 2.313 -2.678
C 0.819 4.018 -1.804
H -0.284 5.550 -0.823
N 1.005 -2.860 4.060
N -0.036 -2.358 3.229
C -1.460 -2.691 1.320
H 1.120 1.652 -0.375
H -2.604 -2.969 -0.466
C -0.048 -2.892 1.866
N 0.071 -0.929 -0.835
F 1.846 4.124 -0.854
C 0.766 2.581 -2.279
H 0.111 -0.282 1.196
C 0.392 1.587 -1.184
H 1.270 -3.799 3.771
H 1.105 4.667 -2.633
H -1.657 -1.347 -1.871
O 1.720 -0.035 -2.219
H 0.165 -3.973 1.889
H -1.238 4.553 -1.926
H 1.803 -0.984 -2.348
S -1.247 1.962 -0.497
SMILES: NN[C@H]1CCCN([C@H](O)[C@H]2C[C@H](F)CCS2)CC1